Tautomeric equilibria (calculated, gas phase, 298.15 K, from a machine-learned potential, ±3 kJ/mol)

{"tautomer_a": "C=CCC(=O)OC(C)Cc1ccc(F)cc1", "tautomer_b": "C=CC=C(O)OC(C)Cc1ccc(F)cc1", "delta_h_a_to_b_kj_per_mol": 86, "delta_g_a_to_b_kj_per_mol": 87}